Computed proton affinities (isolated molecules, 298.15 K, machine-learned potential, ±2 kJ/mol):

**COCN(C)C(=O)CN(C)C**

ion formed	atom	proton affinity (kJ/mol)
COCN(C)C(=O)C[NH+](C)C	N	992
COCN(C)C(=[OH+])CN(C)C	O	955

**CC#CCC(=O)N=CCO**

ion formed	atom	proton affinity (kJ/mol)
CC#CCC(=O)[NH+]=CCO	N	918
CC#CCC(=[OH+])N=CCO	O	893

**COC(=O)C(CBr)=NO**

ion formed	atom	proton affinity (kJ/mol)
COC(=O)C(CBr)=[NH+]O	N	859
COC(=[OH+])C(CBr)=NO	O	838
C[OH+]C(=O)C(CBr)=NO	O	758